Electron affinities of radicals (computed, gas phase, 298.15 K, from a machine-learned potential, ±0.5 kcal/mol)

radical: anion; electron affinity (kcal/mol)
- COC(=O)[C](N)N(C)C: COC(=O)[C-](N)N(C)C; 19.7
- COC(=O)C([NH])N(C)C: COC(=O)C([NH-])N(C)C; 34.4
- COC(=O)[C](N)NC(C)=O: COC(=O)[C-](N)NC(C)=O; 35.7
- COC(=O)C([NH])NC(C)=O: COC(=O)C([NH-])NC(C)=O; 42.7
- COC(=O)C(N)[N]C(C)=O: COC(=O)C(N)[N-]C(C)=O; 70.9
- [CH2]C(=O)NC(N)C(=O)OC: [CH2-]C(=O)NC(N)C(=O)OC; 45.0
- CO[C](N)C(=O)OC: COC(=O)[C-](N)OC; 20.8
- COC(=O)C([NH])OC: COC(=O)C([NH-])OC; 41.2
- COC(=O)[C](N)OC(C)=O: COC(=O)[C-](N)OC(C)=O; 32.3
- [CH2]C(=O)OC(N)C(=O)OC: [CH2-]C(=O)OC(N)C(=O)OC; 48.1
- COC(=O)[C](N)S: COC(=O)[C-](N)S; 29.7
- COC(=O)C(N)[S]: COC(=O)C(N)[S-]; 59.2